Computed effects of one substituent (isolated molecules, 298.15 K, from a machine-learned potential, ±0.5 kcal/mol)

Bond dissociation enthalpy:

substituent	molecule	product	bond dissociation enthalpy (kcal/mol)
trifluoromethyl	CC(=O)NCC(N)CC(F)(F)F	CC(=O)N[CH]C(N)CC(F)(F)F + [H]	92.2
dimethylamino	CC(=O)NCC(N)CN(C)C	CC(=O)N[CH]C(N)CN(C)C + [H]	92.3
ethynyl	C#CCC(N)CNC(C)=O	C#CCC(N)[CH]NC(C)=O + [H]	92.4
phenyl	CC(=O)NCC(N)Cc1ccccc1	CC(=O)N[CH]C(N)Cc1ccccc1 + [H]	92.4
chloro	CC(=O)NCC(N)CCl	CC(=O)N[CH]C(N)CCl + [H]	92.4
benzyl	CC(=O)NCC(N)CCc1ccccc1	CC(=O)N[CH]C(N)CCc1ccccc1 + [H]	92.5
ethyl	CCCC(N)CNC(C)=O	CCCC(N)[CH]NC(C)=O + [H]	92.7
aminomethyl	CC(=O)NCC(N)CCN	CC(=O)N[CH]C(N)CCN + [H]	92.9
tert-butyl	CC(=O)NCC(N)CC(C)(C)C	CC(=O)N[CH]C(N)CC(C)(C)C + [H]	93.4
hydroxymethyl	CC(=O)NCC(N)CCO	CC(=O)N[CH]C(N)CCO + [H]	94.0
acetyl	CC(=O)CC(N)CNC(C)=O	CC(=O)CC(N)[CH]NC(C)=O + [H]	94.9
hydroxy	CC(=O)NCC(N)CO	CC(=O)N[CH]C(N)CO + [H]	97.2

substituent	molecule	product	bond dissociation enthalpy (kcal/mol)
methyl	Cc1ccc2cccc(C(C)(C)C)c2c1	Cc1[c]c2c(C(C)(C)C)cccc2cc1 + [H]	107.9
mercapto	CC(C)(C)c1cccc2ccc(S)cc12	CC(C)(C)c1cccc2ccc(S)[c]c12 + [H]	108.0
vinyl	C=Cc1ccc2cccc(C(C)(C)C)c2c1	C=Cc1[c]c2c(C(C)(C)C)cccc2cc1 + [H]	108.1
methoxy	COc1ccc2cccc(C(C)(C)C)c2c1	COc1[c]c2c(C(C)(C)C)cccc2cc1 + [H]	108.1
acetoxy	CC(=O)Oc1ccc2cccc(C(C)(C)C)c2c1	CC(=O)Oc1[c]c2c(C(C)(C)C)cccc2cc1 + [H]	108.2
acetamido	CC(=O)Nc1ccc2cccc(C(C)(C)C)c2c1	CC(=O)Nc1[c]c2c(C(C)(C)C)cccc2cc1 + [H]	108.2
formyl	CC(C)(C)c1cccc2ccc(C=O)cc12	CC(C)(C)c1cccc2ccc(C=O)[c]c12 + [H]	108.7
amino	CC(C)(C)c1cccc2ccc(N)cc12	CC(C)(C)c1cccc2ccc(N)[c]c12 + [H]	108.8
carboxy	CC(C)(C)c1cccc2ccc(C(=O)O)cc12	CC(C)(C)c1cccc2ccc(C(=O)O)[c]c12 + [H]	108.8
hydroxy	CC(C)(C)c1cccc2ccc(O)cc12	CC(C)(C)c1cccc2ccc(O)[c]c12 + [H]	108.9
ethynyl	C#Cc1ccc2cccc(C(C)(C)C)c2c1	C#Cc1[c]c2c(C(C)(C)C)cccc2cc1 + [H]	109.1
cyano	CC(C)(C)c1cccc2ccc(C#N)cc12	CC(C)(C)c1cccc2ccc(C#N)[c]c12 + [H]	109.6

Proton affinity:

substituent	molecule	product	proton affinity (kcal/mol)
fluoro	O=C(CF)OCF	[OH+]=C(CF)OCF	185.4
methylsulfonyl	CS(=O)(=O)COC(=O)CF	CS(=O)(=O)COC(=[OH+])CF	190.6
hydroxy	O=C(CF)OCO	OCOC(=[OH+])CF	191.6
methoxycarbonyl	COC(=O)COC(=O)CF	COC(=O)COC(=[OH+])CF	195.1
methyl	CCOC(=O)CF	CCOC(=[OH+])CF	195.9
acetyl	CC(=O)COC(=O)CF	CC(=O)COC(=[OH+])CF	196.2
vinyl	C=CCOC(=O)CF	C=CCOC(=[OH+])CF	196.3
ethyl	CCCOC(=O)CF	CCCOC(=[OH+])CF	196.8
isopropyl	CC(C)COC(=O)CF	CC(C)COC(=[OH+])CF	197.4
cyclopropyl	O=C(CF)OCC1CC1	[OH+]=C(CF)OCC1CC1	197.8
tert-butyl	CC(C)(C)COC(=O)CF	CC(C)(C)COC(=[OH+])CF	197.9
acetoxy	CC(=O)OCOC(=O)CF	CC(=O)OCOC(=[OH+])CF	198.4